Bond dissociation enthalpy by substituent (computed, gas phase, 298.15 K, from a machine-learned potential, ±2 kJ/mol)

substituent	molecule	product	bond dissociation enthalpy (kJ/mol)
nitro	COC(=O)CC(=O)N(C)C[N+](=O)[O-]	COC(=O)C[C]=O + C[N]C[N+](=O)[O-]	400
methylthio	COC(=O)CC(=O)N(C)CSC	COC(=O)C[C]=O + C[N]CSC	391
methoxy	COCN(C)C(=O)CC(=O)OC	C[N]COC + COC(=O)C[C]=O	389
methyl	CCN(C)C(=O)CC(=O)OC	CC[N]C + COC(=O)C[C]=O	384
trifluoromethyl	COC(=O)CC(=O)N(C)CC(F)(F)F	COC(=O)C[C]=O + C[N]CC(F)(F)F	383
bromo	COC(=O)CC(=O)N(C)CBr	COC(=O)C[C]=O + C[N]CBr	391
acetyl	COC(=O)CC(=O)N(C)CC(C)=O	COC(=O)C[C]=O + C[N]CC(C)=O	390
acetoxy	COC(=O)CC(=O)N(C)COC(C)=O	COC(=O)C[C]=O + C[N]COC(C)=O	394
aminomethyl	COC(=O)CC(=O)N(C)CCN	COC(=O)C[C]=O + C[N]CCN	388
chloro	COC(=O)CC(=O)N(C)CCl	COC(=O)C[C]=O + C[N]CCl	390
mercapto	COC(=O)CC(=O)N(C)CS	COC(=O)C[C]=O + C[N]CS	388
cyano	COC(=O)CC(=O)N(C)CC#N	COC(=O)C[C]=O + C[N]CC#N	386
carboxymethyl	COC(=O)CC(=O)N(C)CCC(=O)O	COC(=O)C[C]=O + C[N]CCC(=O)O	384
acetamido	COC(=O)CC(=O)N(C)CNC(C)=O	COC(=O)C[C]=O + C[N]CNC(C)=O	398
dimethylamino	COC(=O)CC(=O)N(C)CN(C)C	COC(=O)C[C]=O + C[N]CN(C)C	387
benzyl	COC(=O)CC(=O)N(C)CCc1ccccc1	COC(=O)C[C]=O + C[N]CCc1ccccc1	392
carbamoyl	COC(=O)CC(=O)N(C)CC(N)=O	COC(=O)C[C]=O + C[N]CC(N)=O	387
amino	COC(=O)CC(=O)N(C)CN	COC(=O)C[C]=O + C[N]CN	390
ethynyl	C#CCN(C)C(=O)CC(=O)OC	C#CC[N]C + COC(=O)C[C]=O	387
tert-butyl	COC(=O)CC(=O)N(C)CC(C)(C)C	COC(=O)C[C]=O + C[N]CC(C)(C)C	379

substituent	molecule	product	bond dissociation enthalpy (kJ/mol)
H	1-trifluoromethylnaphthalene, FC(F)(F)c1cccc2ccccc12	FC(F)(F)c1cccc2ccc[c]c12 + [H]	473
cyclopropyl	FC(F)(F)c1cccc2ccc(C3CC3)cc12	FC(F)(F)c1cccc2ccc(C3CC3)[c]c12 + [H]	471
isopropyl	CC(C)c1ccc2cccc(C(F)(F)F)c2c1	CC(C)c1[c]c2c(C(F)(F)F)cccc2cc1 + [H]	471
acetoxy	CC(=O)Oc1ccc2cccc(C(F)(F)F)c2c1	CC(=O)Oc1[c]c2c(C(F)(F)F)cccc2cc1 + [H]	477
chloro	FC(F)(F)c1cccc2ccc(Cl)cc12	FC(F)(F)c1cccc2ccc(Cl)[c]c12 + [H]	481
dimethylamino	CN(C)c1ccc2cccc(C(F)(F)F)c2c1	CN(C)c1[c]c2c(C(F)(F)F)cccc2cc1 + [H]	468
nitro	O=[N+]([O-])c1ccc2cccc(C(F)(F)F)c2c1	O=[N+]([O-])c1[c]c2c(C(F)(F)F)cccc2cc1 + [H]	485
mercapto	FC(F)(F)c1cccc2ccc(S)cc12	FC(F)(F)c1cccc2ccc(S)[c]c12 + [H]	473
acetamido	CC(=O)Nc1ccc2cccc(C(F)(F)F)c2c1	CC(=O)Nc1[c]c2c(C(F)(F)F)cccc2cc1 + [H]	475
carbamoyl	NC(=O)c1ccc2cccc(C(F)(F)F)c2c1	NC(=O)c1[c]c2c(C(F)(F)F)cccc2cc1 + [H]	464
tert-butyl	CC(C)(C)c1ccc2cccc(C(F)(F)F)c2c1	CC(C)(C)c1[c]c2c(C(F)(F)F)cccc2cc1 + [H]	466
ethyl	CCc1ccc2cccc(C(F)(F)F)c2c1	CCc1[c]c2c(C(F)(F)F)cccc2cc1 + [H]	472
aminomethyl	NCc1ccc2cccc(C(F)(F)F)c2c1	NCc1[c]c2c(C(F)(F)F)cccc2cc1 + [H]	473
bromo	FC(F)(F)c1cccc2ccc(Br)cc12	FC(F)(F)c1cccc2ccc(Br)[c]c12 + [H]	478
methyl	Cc1ccc2cccc(C(F)(F)F)c2c1	Cc1[c]c2c(C(F)(F)F)cccc2cc1 + [H]	473
methoxycarbonyl	COC(=O)c1ccc2cccc(C(F)(F)F)c2c1	COC(=O)c1[c]c2c(C(F)(F)F)cccc2cc1 + [H]	477
carboxy	O=C(O)c1ccc2cccc(C(F)(F)F)c2c1	O=C(O)c1[c]c2c(C(F)(F)F)cccc2cc1 + [H]	478
fluoro	Fc1ccc2cccc(C(F)(F)F)c2c1	Fc1[c]c2c(C(F)(F)F)cccc2cc1 + [H]	485
cyano	N#Cc1ccc2cccc(C(F)(F)F)c2c1	N#Cc1[c]c2c(C(F)(F)F)cccc2cc1 + [H]	480
vinyl	C=Cc1ccc2cccc(C(F)(F)F)c2c1	C=Cc1[c]c2c(C(F)(F)F)cccc2cc1 + [H]	474

substituent	molecule	product	bond dissociation enthalpy (kJ/mol)
fluoro	C#CC(C)(C)CF	C#CC([CH2])(C)CF + [H]	432
methoxy	C#CC(C)(C)COC	C#CC([CH2])(C)COC + [H]	432
dimethylamino	C#CC(C)(C)CN(C)C	C#CC([CH2])(C)CN(C)C + [H]	431
cyclopropyl	C#CC(C)(C)CC1CC1	C#CC([CH2])(C)CC1CC1 + [H]	432
ethyl	C#CC(C)(C)CCC	C#CC([CH2])(C)CCC + [H]	432
methylsulfonyl	C#CC(C)(C)CS(C)(=O)=O	C#CC([CH2])(C)CS(C)(=O)=O + [H]	433
tert-butyl	C#CC(C)(C)CC(C)(C)C	C#CC([CH2])(C)CC(C)(C)C + [H]	432
hydroxy	C#CC(C)(C)CO	C#CC([CH2])(C)CO + [H]	431
mercapto	C#CC(C)(C)CS	C#CC([CH2])(C)CS + [H]	433
H	tert-butylacetylene, C#CC(C)(C)C	C#CC([CH2])(C)C + [H]	432
acetyl	C#CC(C)(C)CC(C)=O	C#CC([CH2])(C)CC(C)=O + [H]	431
acetoxy	C#CC(C)(C)COC(C)=O	C#CC([CH2])(C)COC(C)=O + [H]	433
cyano	C#CC(C)(C)CC#N	C#CC([CH2])(C)CC#N + [H]	433
vinyl	C#CC(C)(C)CC=C	C#CC([CH2])(C)CC=C + [H]	432
amino	C#CC(C)(C)CN	C#CC([CH2])(C)CN + [H]	431
isopropyl	C#CC(C)(C)CC(C)C	C#CC([CH2])(C)CC(C)C + [H]	429
chloro	C#CC(C)(C)CCl	C#CC([CH2])(C)CCl + [H]	433
aminomethyl	C#CC(C)(C)CCN	C#CC([CH2])(C)CCN + [H]	430
trifluoromethyl	C#CC(C)(C)CC(F)(F)F	C#CC([CH2])(C)CC(F)(F)F + [H]	432
carboxy	C#CC(C)(C)CC(=O)O	C#CC([CH2])(C)CC(=O)O + [H]	431